Conformers (computed, gas phase, atoms numbered as in the SMILES, hydrogens last, machine-learned potential, ±0.1 kcal/mol)

ClC=C=COc1ccccc1:

{"conformer": "1", "shape": "C3-C4-O5-C6 9°; C4-O5-C6-C7 -126°", "delta_e_kcal_per_mol": 0.00}
{"conformer": "2", "shape": "C3-C4-O5-C6 155°; C4-O5-C6-C7 -30°", "delta_e_kcal_per_mol": 1.26}

CN[C@H]1CCS[C@@H]1OC:

{"conformer": "1", "shape": "C1-N2-C3-C4 168°; S6-C7-O8-C9 68°", "delta_e_kcal_per_mol": 0.00}
{"conformer": "2", "shape": "C1-N2-C3-C4 78°; S6-C7-O8-C9 67°", "delta_e_kcal_per_mol": 0.07}
{"conformer": "3", "shape": "C1-N2-C3-C4 71°; S6-C7-O8-C9 68°", "delta_e_kcal_per_mol": 0.50}
{"conformer": "4", "shape": "C1-N2-C3-C4 166°; S6-C7-O8-C9 69°", "delta_e_kcal_per_mol": 0.88}
{"conformer": "5", "shape": "C1-N2-C3-C4 169°; S6-C7-O8-C9 155°", "delta_e_kcal_per_mol": 1.86}

COC[C@H]1C[C@H]1c1ccco1:

{"conformer": "1", "shape": "C1-O2-C3-C4 178°; O2-C3-C4-C5 -156°; C5-C6-C7-C8 122°", "delta_e_kcal_per_mol": 0.00}
{"conformer": "2", "shape": "C1-O2-C3-C4 180°; O2-C3-C4-C5 83°; C5-C6-C7-C8 -28°", "delta_e_kcal_per_mol": 0.04}
{"conformer": "3", "shape": "C1-O2-C3-C4 179°; O2-C3-C4-C5 85°; C5-C6-C7-C8 -172°", "delta_e_kcal_per_mol": 0.69}
{"conformer": "4", "shape": "C1-O2-C3-C4 66°; O2-C3-C4-C5 69°; C5-C6-C7-C8 -26°", "delta_e_kcal_per_mol": 0.92}
{"conformer": "5", "shape": "C1-O2-C3-C4 -167°; O2-C3-C4-C5 -20°; C5-C6-C7-C8 -44°", "delta_e_kcal_per_mol": 1.52}

CC(=O)OCC(=O)C(=O)CN:

{"conformer": "1", "shape": "C1-C2-O4-C5 -176°; C2-O4-C5-C6 72°; O4-C5-C6-O7 4°; C5-C6-C8-O9 -8°; C6-C8-C10-N11 -180°", "delta_e_kcal_per_mol": 0.00}
{"conformer": "2", "shape": "C1-C2-O4-C5 -176°; C2-O4-C5-C6 72°; O4-C5-C6-O7 5°; C5-C6-C8-O9 -4°; C6-C8-C10-N11 169°", "delta_e_kcal_per_mol": 0.57}
{"conformer": "3", "shape": "C1-C2-O4-C5 -179°; C2-O4-C5-C6 -49°; O4-C5-C6-O7 159°; C5-C6-C8-O9 -33°; C6-C8-C10-N11 180°", "delta_e_kcal_per_mol": 0.75}
{"conformer": "4", "shape": "C1-C2-O4-C5 -177°; C2-O4-C5-C6 72°; O4-C5-C6-O7 4°; C5-C6-C8-O9 -9°; C6-C8-C10-N11 -169°", "delta_e_kcal_per_mol": 0.79}
{"conformer": "5", "shape": "C1-C2-O4-C5 -180°; C2-O4-C5-C6 52°; O4-C5-C6-O7 -163°; C5-C6-C8-O9 34°; C6-C8-C10-N11 39°", "delta_e_kcal_per_mol": 1.37}

CSC[C@H](C=O)c1ccc([N+](=O)[O-])cc1:

{"conformer": "1", "shape": "C1-S2-C3-C4 177°; S2-C3-C4-C5 -175°; C3-C4-C5-O6 -4°; C3-C4-C7-C8 -112°; C9-C10-N11-O12 180°", "delta_e_kcal_per_mol": 0.00}
{"conformer": "2", "shape": "C1-S2-C3-C4 72°; S2-C3-C4-C5 -176°; C3-C4-C5-O6 -8°; C3-C4-C7-C8 67°; C9-C10-N11-O12 178°", "delta_e_kcal_per_mol": 0.17}
{"conformer": "3", "shape": "C1-S2-C3-C4 -80°; S2-C3-C4-C5 -72°; C3-C4-C5-O6 -20°; C3-C4-C7-C8 65°; C9-C10-N11-O12 179°", "delta_e_kcal_per_mol": 0.39}
{"conformer": "4", "shape": "C1-S2-C3-C4 84°; S2-C3-C4-C5 -81°; C3-C4-C5-O6 -19°; C3-C4-C7-C8 -112°; C9-C10-N11-O12 -1°", "delta_e_kcal_per_mol": 0.67}
{"conformer": "5", "shape": "C1-S2-C3-C4 168°; S2-C3-C4-C5 -76°; C3-C4-C5-O6 -26°; C3-C4-C7-C8 -111°; C9-C10-N11-O12 -180°", "delta_e_kcal_per_mol": 0.96}

C[C@H](C=O)/C=C/[SiH3]:

{"conformer": "1", "shape": "C1-C2-C3-O4 -6°; C1-C2-C5-C6 -134°", "delta_e_kcal_per_mol": 0.00}
{"conformer": "2", "shape": "C1-C2-C3-O4 128°; C1-C2-C5-C6 10°", "delta_e_kcal_per_mol": 0.60}
{"conformer": "3", "shape": "C1-C2-C3-O4 112°; C1-C2-C5-C6 -120°", "delta_e_kcal_per_mol": 0.83}
{"conformer": "4", "shape": "C1-C2-C3-O4 -120°; C1-C2-C5-C6 -113°", "delta_e_kcal_per_mol": 0.86}
{"conformer": "5", "shape": "C1-C2-C3-O4 -127°; C1-C2-C5-C6 -5°", "delta_e_kcal_per_mol": 0.96}